Calculated geometry (gas phase, Å, at the energy minimum)

**Cc1cc(C(=O)O)c(CNC(=O)N2CCC2)c(S(N)(=O)=O)c1, C13H17N3O5S**

Rotational constants (GHz): 0.325, 0.202, 0.144

39
Cc1cc(C(=O)O)c(CNC(=O)N2CCC2)c(S(N)(=O)=O)c1 C13H17N3O5S
C -1.8267 -2.6902 -1.7603
C 2.9678 1.0244 2.1327
O 1.7878 -1.8069 -3.4032
H 1.8507 0.7717 -0.1555
H 2.1064 3.5907 3.4485
O -2.9747 1.9404 -0.9533
H 2.4952 0.0393 2.1460
H -0.7459 1.9518 -0.7937
H -2.9974 0.9911 2.0586
C 0.0631 -1.1747 -1.9268
C -2.5303 -1.6751 -1.1162
C 1.9759 2.5229 3.2968
H -3.5502 -1.8336 -0.7940
N 2.0032 2.1085 1.8896
H 2.7164 -1.6302 -3.6004
C 1.4660 -0.9909 -2.3829
H -3.4380 -3.9172 -2.4669
H 4.1362 2.1806 3.6012
C 3.2084 1.6208 3.5366
S -3.0236 0.7751 -0.1288
N 0.9595 1.1810 0.0704
H 3.8162 1.0137 1.4506
O 2.2776 -0.2229 -1.9181
H -2.6104 -4.5577 -1.0549
H 0.0345 -3.1719 -2.6954
C -1.9521 -0.4340 -0.8857
H 3.1397 0.9263 4.3668
C 0.0073 1.2072 -1.0227
O -4.2708 0.1297 0.1370
H 0.5123 1.5297 -1.9329
C -0.5334 -2.4159 -2.1732
N -2.3284 1.0420 1.3068
O -0.1051 2.7433 1.3640
C 0.8818 2.0513 1.1119
H 1.0702 2.1926 3.8067
H -1.6537 1.8125 1.3449
C -0.6324 -0.1462 -1.2686
H -1.8409 -4.6498 -2.6388
C -2.4622 -4.0296 -1.9967

**C=COC/C=C/[Si](C)(C)C, C8H16OSi**

Rotational constants (GHz): 2.623, 0.377, 0.372

26
C=COC/C=C/[Si](C)(C)C C8H16OSi
H 1.5394 -1.7982 -1.6291
O -0.2270 -2.7749 -1.2392
H 0.8671 3.7621 1.9656
C 0.2066 0.6464 2.7704
C 0.9588 3.0997 1.1034
C -0.0443 0.5735 -0.2634
H 1.0415 -2.6905 -3.6936
Si -0.2081 1.6479 1.2511
H 1.9951 2.7647 1.0454
H 0.1053 1.2632 3.6649
H 0.0949 -1.0517 -2.3402
H -2.2396 2.8335 0.4639
H 1.2308 0.2731 2.7399
C 0.4792 -3.5642 -3.4068
H -0.4622 -0.2082 2.8799
H 0.4291 -4.3877 -4.1004
C -1.9651 2.2732 1.3589
H 0.5478 -1.2085 0.7005
H -2.0919 2.9349 2.2172
H -0.2644 1.0010 -1.2416
C 0.3236 -0.7127 -0.2391
C 0.4838 -1.5624 -1.4554
C -0.1600 -3.6804 -2.2414
H -2.6684 1.4465 1.4635
H 0.7477 3.6874 0.2089
H -0.7199 -4.5678 -1.9835

**CO[C@H]1C[C@](S)(Oc2ccc(N(C)C)nc2)[C@H](C(F)(F)NO)O1, C13H19F2N3O4S**

Rotational constants (GHz): 0.395, 0.143, 0.135

42
CO[C@H]1C[C@](S)(Oc2ccc(N(C)C)nc2)[C@H](C(F)(F)NO)O1 C13H19F2N3O4S
H 0.5518 2.4177 1.9754
O -1.8018 0.7276 1.0861
C 3.3021 -0.8470 -4.0662
H 0.2315 -2.0029 -4.6725
H 2.9458 -0.6878 0.4963
H -2.8594 4.3439 0.4360
C 0.8455 -0.9652 0.2192
H 1.4676 -1.3413 -5.7291
H -2.0555 -2.2096 4.3077
F -1.9958 -1.8802 1.9290
C 0.1993 -1.3013 -2.0534
H 1.2474 1.4603 0.6595
N 1.9678 -1.3037 -3.7247
H -2.4669 3.2188 -0.8840
H 0.4538 -0.2469 -4.7748
H -0.8495 -0.0806 5.2178
C -2.0574 -0.8797 2.8270
C 2.1527 -0.8575 -0.2225
S 1.1584 0.4504 3.7205
H -3.4156 2.6554 0.5125
F -3.3797 -0.5729 2.9497
H 4.0170 -1.2349 -3.3502
H -1.5627 1.1533 3.1018
C 0.1940 0.3028 2.1824
N -1.5094 -1.3966 4.0421
C 0.9733 -1.2123 -4.7705
H -0.5634 -1.4827 -2.7934
N 2.5097 -0.9444 -1.5046
H 3.3782 0.2458 -4.0640
O -1.4056 3.0154 0.8851
C 1.5572 -1.1738 -2.4173
H -0.8786 1.5882 -0.4854
C -0.9313 1.7400 0.5953
H 1.0645 -0.8550 4.0059
H 3.5471 -1.2167 -5.0588
O -1.7322 -0.4459 5.0776
C -0.1521 -1.2034 -0.7211
H -1.1795 -1.2999 -0.4031
C -2.6097 3.3160 0.1954
O 0.5759 -0.9219 1.5734
C 0.3978 1.5553 1.3285
C -1.3322 0.3731 2.3714

**C#C[C@H](COc1[nH]c(Cl)nc1CC=O)S(N)(=O)=O, C9H10ClN3O4S**

Rotational constants (GHz): 0.442, 0.236, 0.169

28
C#C[C@H](COc1[nH]c(Cl)nc1CC=O)S(N)(=O)=O C9H10ClN3O4S
C -1.0204 1.2281 1.7282
N -1.9941 2.2067 1.5967
H -1.2203 1.5383 -1.4310
H 2.2578 0.4165 0.2882
S 0.5825 -0.6617 -2.8505
C -0.6034 0.8422 0.4890
C -1.6911 -0.1941 3.6318
H 1.3162 1.3945 -0.8689
O -1.4863 -1.3012 4.0640
Cl -3.1781 3.4961 -0.4312
H -2.7068 0.2366 3.6225
H -0.1313 -2.6904 -2.3590
H 0.3104 0.1231 2.9906
C 1.9102 -0.5237 -1.6165
C 1.4830 0.3930 -0.4783
H -0.4673 1.5323 3.7454
C -0.6124 0.6960 3.0578
N -1.3146 1.5921 -0.4258
H -0.8060 -1.5179 -1.3577
O -0.0651 0.6157 -2.8548
O 1.1561 -1.2018 -4.0327
O 0.2694 -0.1156 0.0911
C 2.6418 -2.9464 -0.8028
N -0.4857 -1.7461 -2.2909
H 2.7187 -0.0401 -2.1699
H 2.9356 -3.9119 -0.4708
C -2.1248 2.3866 0.3138
C 2.3260 -1.8468 -1.1783

**NC[C@H]1C[C@@H](Cl)NC[C@H]1CNc1c(Cl)nc([N+](=O)[O-])n1C(=O)O, C11H16Cl2N6O4**

Rotational constants (GHz): 0.329, 0.163, 0.135

39
NC[C@H]1C[C@@H](Cl)NC[C@H]1CNc1c(Cl)nc([N+](=O)[O-])n1C(=O)O C11H16Cl2N6O4
O -0.5129 2.5666 0.5463
H -1.5449 0.7311 -0.8453
H -1.0621 0.7821 1.4624
C -1.7013 -1.4450 -0.8464
Cl -0.2163 0.4998 -3.2244
Cl 1.8096 -1.4158 3.8512
O 1.5699 2.9114 -0.2399
N -0.4745 0.0907 1.9022
C -0.7085 -1.3058 1.5387
N 2.9278 0.8085 2.8768
C -2.3052 -0.0352 -0.7157
N 1.2999 1.7309 1.6608
H -2.4842 -2.1397 -0.5203
C 0.6784 2.4572 0.6295
N 1.0211 -1.5362 -1.8484
C 2.6004 1.8043 2.1179
O 4.5844 2.9123 2.0861
C -0.0092 -1.3247 -2.7748
C -1.3369 -1.8579 -2.2770
H 0.2571 -1.7439 -3.7382
H -2.1243 -1.5855 -2.9765
H -2.6926 0.0670 0.3017
H -0.0533 -1.9109 2.1592
H 0.6440 0.0694 -0.5372
N -3.3957 0.2881 -1.6213
H 1.9178 -1.2409 -2.2050
H -4.0953 -0.4426 -1.6338
H -0.2913 -2.7561 0.0570
N 3.3738 3.0194 2.0392
C -0.4831 -1.6782 0.0646
H -3.0509 0.4039 -2.5643
H 1.6330 -1.2463 0.1101
H -1.2403 -2.9464 -2.3047
C 0.7656 -1.0199 -0.5108
O 2.7374 4.0646 1.9550
H -1.7311 -1.5535 1.8246
H 1.0898 3.4295 -0.8988
C 1.8236 0.0112 2.9177
C 0.7803 0.5365 2.1819

**NC[C@H]1C[C@@H](Cl)NC[C@@H]1CNc1c(Cl)nc([N+](=O)[O-])n1C(=O)O, C11H16Cl2N6O4**

Rotational constants (GHz): 0.374, 0.129, 0.118

39
NC[C@H]1C[C@@H](Cl)NC[C@@H]1CNc1c(Cl)nc([N+](=O)[O-])n1C(=O)O C11H16Cl2N6O4
N -1.6080 0.0179 1.2112
C 2.1550 2.9457 -1.3127
H 1.7740 -1.8660 0.9905
O -2.5144 -4.9273 0.3093
C -2.0343 -2.9289 -0.6636
N -1.6393 -2.2871 0.5004
H 0.2738 -4.2125 1.9295
H 0.9517 0.0883 2.1447
H 3.3887 1.6282 -0.1402
C -1.8955 -0.9265 0.2850
C 1.6118 0.1450 1.2777
H -0.1631 0.6707 -0.8937
H -1.1589 2.8544 -1.4322
C -0.0685 1.4831 -0.1657
C -0.1978 2.8109 -0.9214
H -0.9832 1.8948 1.7536
O -2.1194 -4.8749 -1.8339
Cl -3.0024 0.4978 -1.8193
H -2.1025 1.8700 0.4081
H 2.2813 3.7798 -0.6212
N -2.5228 -2.1194 -1.5440
H 0.7722 2.3823 -2.6662
Cl 3.3866 3.1668 -2.5870
H 2.3680 0.8332 -1.3419
N 1.4093 -1.0695 0.4838
H -0.1754 3.6376 -0.2029
O -0.1623 -3.8608 1.1440
N -2.2263 -4.3576 -0.7378
H 1.3934 2.2456 1.1872
H -1.2028 -0.3589 2.0526
C -1.2278 1.3732 0.8275
C 1.3211 1.4108 0.4772
C 2.3959 1.6301 -0.5936
H 1.9533 -1.0213 -0.3687
O -0.6759 -2.2057 2.5755
C -0.8025 -2.7582 1.5149
C -2.4317 -0.8785 -0.9851
N 0.8466 3.0548 -1.9104
H 2.6323 0.2323 1.6687